**Bond lengths and angles, computed (isolated molecules, atoms numbered as in the SMILES, hydrogens last)**

CC(=O)NCBCF

| bond | length (Å) |
| --- | --- |
| C1-C2 | 1.509 |
| C2=O3 | 1.218 |
| C2-N4 | 1.358 |
| N4-C5 | 1.446 |
| C5-B6 | 1.549 |
| B6-C7 | 1.556 |
| C7-F8 | 1.394 |
| C1-H9 | 1.087 |
| C1-H10 | 1.088 |
| C1-H11 | 1.088 |
| N4-H12 | 1.003 |
| C5-H13 | 1.097 |
| C5-H14 | 1.097 |
| B6-H15 | 1.196 |
| C7-H16 | 1.095 |
| C7-H17 | 1.095 |

| angle | value (degrees) |
| --- | --- |
| C1-C2-O3 | 122.2 |
| C1-C2-N4 | 115.9 |
| O3-C2-N4 | 121.9 |
| C2-N4-C5 | 121.4 |
| N4-C5-B6 | 115.2 |
| C5-B6-C7 | 121.1 |
| B6-C7-F8 | 113.9 |

CC(=O)NCBc1cccs1

| bond | length (Å) |
| --- | --- |
| C1-C2 | 1.509 |
| C2=O3 | 1.220 |
| C2-N4 | 1.356 |
| N4-C5 | 1.448 |
| C5-B6 | 1.566 |
| B6-C7 | 1.522 |
| C7:C8 | 1.387 |
| C8:C9 | 1.408 |
| C9:C10 | 1.376 |
| C10:S11 | 1.696 |
| S11:C7 | 1.724 |
| C1-H12 | 1.087 |
| C1-H13 | 1.087 |
| C1-H14 | 1.088 |
| N4-H15 | 1.003 |
| C5-H16 | 1.097 |
| C5-H17 | 1.095 |
| B6-H18 | 1.197 |
| C8-H19 | 1.081 |
| C9-H20 | 1.079 |
| C10-H21 | 1.077 |

| angle | value (degrees) |
| --- | --- |
| C1-C2-O3 | 122.1 |
| C1-C2-N4 | 116.0 |
| O3-C2-N4 | 121.9 |
| C2-N4-C5 | 121.3 |
| N4-C5-B6 | 113.8 |
| C5-B6-C7 | 120.8 |
| B6-C7-C8 | 129.5 |
| B6-C7-S11 | 121.1 |
| C8-C7-S11 | 109.4 |
| C7-C8-C9 | 113.8 |
| C8-C9-C10 | 111.9 |
| C9-C10-S11 | 111.8 |
| C10-S11-C7 | 93.1 |

CC(=O)OBCC(C)C

| bond | length (Å) |
| --- | --- |
| C1-C2 | 1.496 |
| C2=O3 | 1.195 |
| C2-O4 | 1.375 |
| O4-B5 | 1.376 |
| B5-C6 | 1.559 |
| C6-C7 | 1.529 |
| C7-C8 | 1.525 |
| C7-C9 | 1.524 |
| C1-H10 | 1.088 |
| C1-H11 | 1.089 |
| C1-H12 | 1.084 |
| B5-H13 | 1.190 |
| C6-H14 | 1.100 |
| C6-H15 | 1.097 |
| C7-H16 | 1.093 |
| C8-H17 | 1.092 |
| C8-H18 | 1.089 |
| C8-H19 | 1.090 |
| C9-H20 | 1.092 |
| C9-H21 | 1.090 |
| C9-H22 | 1.090 |

| angle | value (degrees) |
| --- | --- |
| C1-C2-O3 | 126.3 |
| C1-C2-O4 | 111.0 |
| O3-C2-O4 | 122.7 |
| C2-O4-B5 | 121.6 |
| O4-B5-C6 | 118.4 |
| B5-C6-C7 | 118.1 |
| C6-C7-C8 | 110.6 |
| C6-C7-C9 | 110.9 |
| C8-C7-C9 | 110.2 |

CC(=O)OBCC(F)F

| bond | length (Å) |
| --- | --- |
| C1-C2 | 1.494 |
| C2=O3 | 1.193 |
| C2-O4 | 1.384 |
| O4-B5 | 1.370 |
| B5-C6 | 1.566 |
| C6-C7 | 1.499 |
| C7-F8 | 1.363 |
| C7-F9 | 1.363 |
| C1-H10 | 1.088 |
| C1-H11 | 1.083 |
| C1-H12 | 1.088 |
| B5-H13 | 1.186 |
| C6-H14 | 1.095 |
| C6-H15 | 1.092 |
| C7-H16 | 1.088 |

| angle | value (degrees) |
| --- | --- |
| C1-C2-O3 | 126.6 |
| C1-C2-O4 | 110.7 |
| O3-C2-O4 | 122.7 |
| C2-O4-B5 | 121.7 |
| O4-B5-C6 | 117.4 |
| B5-C6-C7 | 115.6 |
| C6-C7-F8 | 109.8 |
| C6-C7-F9 | 110.7 |
| F8-C7-F9 | 106.5 |

CC(=O)OBC[C@H]1CO1

| bond | length (Å) |
| --- | --- |
| C1-C2 | 1.495 |
| C2=O3 | 1.194 |
| C2-O4 | 1.379 |
| O4-B5 | 1.374 |
| B5-C6 | 1.562 |
| C6-C7 | 1.499 |
| C7-C8 | 1.460 |
| C8-O9 | 1.431 |
| O9-C7 | 1.431 |
| C1-H10 | 1.084 |
| C1-H11 | 1.089 |
| C1-H12 | 1.088 |
| B5-H13 | 1.188 |
| C6-H14 | 1.095 |
| C6-H15 | 1.097 |
| C7-H16 | 1.084 |
| C8-H17 | 1.082 |
| C8-H18 | 1.084 |

| angle | value (degrees) |
| --- | --- |
| C1-C2-O3 | 126.4 |
| C1-C2-O4 | 111.0 |
| O3-C2-O4 | 122.6 |
| C2-O4-B5 | 121.5 |
| O4-B5-C6 | 117.9 |
| B5-C6-C7 | 116.0 |
| C6-C7-C8 | 121.7 |
| C6-C7-O9 | 116.7 |
| C8-C7-O9 | 59.3 |
| C7-C8-O9 | 59.3 |
| C8-O9-C7 | 61.3 |

CC(=O)OBCCN

| bond | length (Å) |
| --- | --- |
| C1-C2 | 1.497 |
| C2=O3 | 1.195 |
| C2-O4 | 1.374 |
| O4-B5 | 1.379 |
| B5-C6 | 1.568 |
| C6-C7 | 1.524 |
| C7-N8 | 1.467 |
| C1-H9 | 1.084 |
| C1-H10 | 1.088 |
| C1-H11 | 1.088 |
| B5-H12 | 1.189 |
| C6-H13 | 1.092 |
| C6-H14 | 1.093 |
| C7-H15 | 1.094 |
| C7-H16 | 1.090 |
| N8-H17 | 1.011 |
| N8-H18 | 1.012 |

| angle | value (degrees) |
| --- | --- |
| C1-C2-O3 | 125.9 |
| C1-C2-O4 | 110.6 |
| O3-C2-O4 | 123.5 |
| C2-O4-B5 | 121.9 |
| O4-B5-C6 | 118.1 |
| B5-C6-C7 | 106.0 |
| C6-C7-N8 | 106.6 |